Electron affinities of radicals (calculated, gas phase, 298.15 K, from a machine-learned potential, ±2 kJ/mol):

radical: anion, electron affinity (kJ/mol)
- COC(=O)[CH]CS(C)=O: COC(=O)[CH-]CS(C)=O, 219.7
- COC(=O)C[CH]S(C)=O: COC(=O)C[CH-]S(C)=O, 169.7
- [CH2]S(=O)CCC(=O)OC: [CH2-]S(=O)CCC(=O)OC, 178.2